**Conformers (computed, isolated molecules, atoms numbered as in the SMILES, hydrogens last, ±0.004 eV)**

**C=Cc1ccc(NC(C)=O)cc1**

| conformer | shape | ΔE (eV) |
| --- | --- | --- |
| 1 | C1-C2-C3-C4 -1°; C5-C6-N7-C8 -180°; C6-N7-C8-C9 -177° | 0.000 |
| 2 | C1-C2-C3-C4 -8°; C5-C6-N7-C8 51°; C6-N7-C8-C9 -4° | 0.106 |
| 3 | C1-C2-C3-C4 6°; C5-C6-N7-C8 -179°; C6-N7-C8-C9 0° | 0.156 |

**CC#Cc1ccc(CC(C)=O)cc1**

| conformer | shape | ΔE (eV) |
| --- | --- | --- |
| 1 | C6-C7-C8-C9 64°; C7-C8-C9-C10 74° | 0.000 |
| 2 | C6-C7-C8-C9 68°; C7-C8-C9-C10 70° | 0.001 |
| 3 | C6-C7-C8-C9 -89°; C7-C8-C9-C10 180° | 0.052 |

**CC(=O)Cc1ccc(-c2ccc(F)cc2)cc1**

| conformer | shape | ΔE (eV) |
| --- | --- | --- |
| 1 | C1-C2-C4-C5 -76°; C2-C4-C5-C6 -70°; C7-C8-C9-C10 37° | 0.000 |
| 2 | C1-C2-C4-C5 79°; C2-C4-C5-C6 62°; C7-C8-C9-C10 -142° | 0.001 |
| 3 | C1-C2-C4-C5 71°; C2-C4-C5-C6 62°; C7-C8-C9-C10 -43° | 0.004 |
| 4 | C1-C2-C4-C5 -164°; C2-C4-C5-C6 112°; C7-C8-C9-C10 39° | 0.042 |
| 5 | C1-C2-C4-C5 174°; C2-C4-C5-C6 75°; C7-C8-C9-C10 141° | 0.044 |

**CC(=O)Cc1ccc(Br)cc1**

| conformer | shape | ΔE (eV) |
| --- | --- | --- |
| 1 | C1-C2-C4-C5 -77°; C2-C4-C5-C6 -66° | 0.000 |
| 2 | C1-C2-C4-C5 -180°; C2-C4-C5-C6 88° | 0.042 |

**CC(=O)Cc1ccc(C(C)=O)cc1**

| conformer | shape | ΔE (eV) |
| --- | --- | --- |
| 1 | C1-C2-C4-C5 79°; C2-C4-C5-C6 67°; C7-C8-C9-C10 1° | 0.000 |
| 2 | C1-C2-C4-C5 -162°; C2-C4-C5-C6 114°; C7-C8-C9-C10 -178° | 0.037 |
| 3 | C1-C2-C4-C5 165°; C2-C4-C5-C6 -106°; C7-C8-C9-C10 180° | 0.037 |

**CC(=O)Cc1ccc(C(F)(F)F)cc1**

| conformer | shape | ΔE (eV) |
| --- | --- | --- |
| 1 | C1-C2-C4-C5 78°; C2-C4-C5-C6 65°; C7-C8-C9-F10 33° | 0.000 |
| 2 | C1-C2-C4-C5 -78°; C2-C4-C5-C6 112°; C7-C8-C9-F10 45° | 0.001 |
| 3 | C1-C2-C4-C5 180°; C2-C4-C5-C6 89°; C7-C8-C9-F10 -152° | 0.033 |